# Computed bond dissociation enthalpies (isolated molecules, 298.15 K, from a machine-learned potential, ±2 kJ/mol)

## CN(CS)C(=O)CF

| bond | radicals formed | bond dissociation enthalpy (kJ/mol) |
| --- | --- | --- |
| C-S | [CH2]N(C)C(=O)CF + [SH] | 289 |
| C-C | CN([C]=O)CS + [CH2]F | 355 |
| C-N | C[N]C(=O)CF + [CH2]S | 358 |
| S-H | CN(C[S])C(=O)CF + [H] | 371 |
| C-N | [CH3] + O=C(CF)[N]CS | 380 |
| C-N | C[N]CS + O=[C]CF | 385 |
| C-H | CN([CH]S)C(=O)CF + [H] | 394 |
| C-H | [CH2]N(CS)C(=O)CF + [H] | 396 |
| C-H | CN(CS)C(=O)[CH]F + [H] | 396 |
| C-F | [CH2]C(=O)N(C)CS + [F] | 442 |

## CN(CS)C(=O)Cc1ccccc1

| bond | radicals formed | bond dissociation enthalpy (kJ/mol) |
| --- | --- | --- |
| C-S | [CH2]N(C)C(=O)Cc1ccccc1 + [SH] | 288 |
| C-C | CN([C]=O)CS + [CH2]c1ccccc1 | 313 |
| C-N | C[N]C(=O)Cc1ccccc1 + [CH2]S | 356 |
| C-H | CN(CS)C(=O)[CH]c1ccccc1 + [H] | 361 |
| S-H | CN(C[S])C(=O)Cc1ccccc1 + [H] | 370 |
| C-N | [CH3] + O=C(Cc1ccccc1)[N]CS | 377 |
| C-N | C[N]CS + O=[C]Cc1ccccc1 | 388 |
| C-H | CN([CH]S)C(=O)Cc1ccccc1 + [H] | 392 |
| C-H | [CH2]N(CS)C(=O)Cc1ccccc1 + [H] | 397 |
| C-C | [CH2]C(=O)N(C)CS + [c]1ccccc1 | 417 |
| C-H | CN(CS)C(=O)Cc1[c]cccc1 + [H] | 471 |
| C-H | CN(CS)C(=O)Cc1c[c]ccc1 + [H] | 472 |
| C-H | CN(CS)C(=O)Cc1cc[c]cc1 + [H] | 473 |

## CN(C[N+](=O)[O-])C(=O)CBr

| bond | radicals formed | bond dissociation enthalpy (kJ/mol) |
| --- | --- | --- |
| C-N | [CH2]N(C)C(=O)CBr + O=[N+][O-] | 227 |
| C-Br | [CH2]C(=O)N(C)C[N+](=O)[O-] + [Br] | 269 |
| C-C | CN([C]=O)C[N+](=O)[O-] + [CH2]Br | 353 |
| C-N | C[N]C(=O)CBr + [CH2][N+](=O)[O-] | 380 |
| C-N | C[N]C[N+](=O)[O-] + O=[C]CBr | 390 |
| C-N | [CH3] + O=C(CBr)[N]C[N+](=O)[O-] | 390 |
| C-H | CN([CH][N+](=O)[O-])C(=O)CBr + [H] | 396 |
| C-H | CN(C[N+](=O)[O-])C(=O)[CH]Br + [H] | 397 |
| C-H | [CH2]N(C[N+](=O)[O-])C(=O)CBr + [H] | 400 |

## CN(C[N+](=O)[O-])C(=O)CC#N

| bond | radicals formed | bond dissociation enthalpy (kJ/mol) |
| --- | --- | --- |
| C-N | [CH2]N(C)C(=O)CC#N + O=[N+][O-] | 227 |
| C-C | CN([C]=O)C[N+](=O)[O-] + [CH2]C#N | 324 |
| C-N | C[N]C(=O)CC#N + [CH2][N+](=O)[O-] | 380 |
| C-H | CN(C[N+](=O)[O-])C(=O)[CH]C#N + [H] | 389 |
| C-N | [CH3] + N#CCC(=O)[N]C[N+](=O)[O-] | 390 |
| C-H | CN([CH][N+](=O)[O-])C(=O)CC#N + [H] | 398 |
| C-N | C[N]C[N+](=O)[O-] + N#CC[C]=O | 401 |
| C-H | [CH2]N(C[N+](=O)[O-])C(=O)CC#N + [H] | 402 |
| C-C | [CH2]C(=O)N(C)C[N+](=O)[O-] + [C]#N | 476 |

## CN(C[N+](=O)[O-])C(=O)CC(=O)O

| bond | radicals formed | bond dissociation enthalpy (kJ/mol) |
| --- | --- | --- |
| C-N | [CH2]N(C)C(=O)CC(=O)O + O=[N+][O-] | 222 |
| C-C | CN([C]=O)C[N+](=O)[O-] + [CH2]C(=O)O | 344 |
| C-C | [CH2]C(=O)N(C)C[N+](=O)[O-] + O=[C]O | 367 |
| C-N | C[N]C(=O)CC(=O)O + [CH2][N+](=O)[O-] | 379 |
| C-N | [CH3] + O=C(O)CC(=O)[N]C[N+](=O)[O-] | 390 |
| C-H | CN(C[N+](=O)[O-])C(=O)[CH]C(=O)O + [H] | 391 |
| C-H | CN([CH][N+](=O)[O-])C(=O)CC(=O)O + [H] | 397 |
| C-N | C[N]C[N+](=O)[O-] + O=[C]CC(=O)O | 401 |
| C-H | [CH2]N(C[N+](=O)[O-])C(=O)CC(=O)O + [H] | 402 |
| C-O | CN(C[N+](=O)[O-])C(=O)C[C]=O + [OH] | 464 |
| O-H | CN(C[N+](=O)[O-])C(=O)CC([O])=O + [H] | 466 |

## CN(C[N+](=O)[O-])C(=O)CC(C)(C)C

| bond | radicals formed | bond dissociation enthalpy (kJ/mol) |
| --- | --- | --- |
| C-N | [CH2]N(C)C(=O)CC(C)(C)C + O=[N+][O-] | 229 |
| C-C | [CH2]C(=O)N(C)C[N+](=O)[O-] + C[C](C)C | 348 |
| C-C | C[C](C)CC(=O)N(C)C[N+](=O)[O-] + [CH3] | 361 |
| C-C | CN([C]=O)C[N+](=O)[O-] + [CH2]C(C)(C)C | 367 |
| C-N | C[N]C(=O)CC(C)(C)C + [CH2][N+](=O)[O-] | 383 |
| C-N | [CH3] + CC(C)(C)CC(=O)[N]C[N+](=O)[O-] | 385 |
| C-N | C[N]C[N+](=O)[O-] + CC(C)(C)C[C]=O | 391 |
| C-H | CN([CH][N+](=O)[O-])C(=O)CC(C)(C)C + [H] | 396 |
| C-H | CN(C[N+](=O)[O-])C(=O)[CH]C(C)(C)C + [H] | 397 |
| C-H | [CH2]N(C[N+](=O)[O-])C(=O)CC(C)(C)C + [H] | 398 |
| C-H | [CH2]C(C)(C)CC(=O)N(C)C[N+](=O)[O-] + [H] | 429 |